Enthalpies of isomers, computed (gas phase, 298.15 K)

C10H9N5O (±0.7 kcal/mol)

isomer	ΔH relative to the lowest isomer listed (kcal/mol)
Nc1cnc(C(=O)Nc2ccncc2)nc1	18.6
O=C(Nc1ccccn1)Nc1ncccn1	0.0

C14H17ClN4O3S (±0.3 kcal/mol)

isomer	ΔH relative to the lowest isomer listed (kcal/mol)
C#C[C@H]1CO[C@H](/N=C(\C)c2ncnc(S(=O)(=O)CCl)c2CN)C1	2.5
C#C[C@H]1CO[C@@H](/N=C(/C)c2ncnc(S(=O)(=O)CCl)c2CN)C1	1.5
C#C[C@H]1CO[C@H](/N=C(/C)c2ncnc(S(=O)(=O)CCl)c2CN)C1	0.9
C#C[C@H]1CO[C@@H](/N=C(\C)c2ncnc(S(=O)(=O)CCl)c2CN)C1	0.0